Tautomers, computed (gas phase, 298.15 K, ±0.9 kcal/mol):

tautomer A: tautomer B; ΔH (A to B) (kcal/mol); ΔG (A to B) (kcal/mol); B at equilibrium (%)
- CSCC(C)OC(=O)CCCO: CSCC(C)OC(O)=CCCO; 26.7; 25.9; <1
- NC(=O)C1NCCCCC1CCC1CCc2ncccc21: NC(O)=C1NCCCCC1CCC1CCc2ncccc21; 22.5; 22.1; <1
- NC(=O)C1NCCCCC1CCC1CCc2ncccc21: N=C(O)C1NCCCCC1CCC1CCc2ncccc21; 13.0; 13.6; <1